Conformers, calculated (gas phase, atoms numbered as in the SMILES, hydrogens last, ±0.1 kcal/mol)

COC(=O)N(C)Cn1cccc1CCCNCc1ncccn1:

conformer: shape | ΔE (kcal/mol)
1: C1-O2-C3-O4 4°; O2-C3-N5-C6 -178°; C3-N5-C7-N8 138°; N5-C7-N8-C9 99°; C11-C12-C13-C14 -24° | 0.00
2: C1-O2-C3-O4 -3°; O2-C3-N5-C6 179°; C3-N5-C7-N8 -120°; N5-C7-N8-C9 -99°; C11-C12-C13-C14 -67° | 0.31
3: C1-O2-C3-O4 1°; O2-C3-N5-C6 -13°; C3-N5-C7-N8 92°; N5-C7-N8-C9 -71°; C11-C12-C13-C14 -100° | 1.77
4: C1-O2-C3-O4 -1°; O2-C3-N5-C6 14°; C3-N5-C7-N8 -93°; N5-C7-N8-C9 69°; C11-C12-C13-C14 101° | 1.95
5: C1-O2-C3-O4 1°; O2-C3-N5-C6 -14°; C3-N5-C7-N8 92°; N5-C7-N8-C9 -69°; C11-C12-C13-C14 17° | 2.34

COC(=O)N(C)N(C)[C@@H](OC#Cc1nc(Cl)no1)C(C)C:

1: C1-O2-C3-O4 -7°; O2-C3-N5-C6 169°; C3-N5-N7-C8 57°; N5-N7-C9-O10 82°; N7-C9-O10-C11 -93° | 0.00
2: C1-O2-C3-O4 1°; O2-C3-N5-C6 -16°; C3-N5-N7-C8 57°; N5-N7-C9-O10 71°; N7-C9-O10-C11 70° | 0.64
3: C1-O2-C3-O4 -2°; O2-C3-N5-C6 165°; C3-N5-N7-C8 89°; N5-N7-C9-O10 -77°; N7-C9-O10-C11 -159° | 0.82
4: C1-O2-C3-O4 1°; O2-C3-N5-C6 -17°; C3-N5-N7-C8 89°; N5-N7-C9-O10 -78°; N7-C9-O10-C11 -161° | 1.02
5: C1-O2-C3-O4 -3°; O2-C3-N5-C6 164°; C3-N5-N7-C8 87°; N5-N7-C9-O10 -87°; N7-C9-O10-C11 90° | 1.10

COC(=O)N(C)c1cc(/C(=C(/F)NC(C)=O)C(F)(F)F)nnn1:

1: C1-O2-C3-O4 -1°; O2-C3-N5-C6 3°; C3-N5-C7-C8 13°; C8-C9-C10-C11 -163°; C10-C11-N13-C14 163°; hydrogen bond N13-H···N21 1.81 Å | 0.00
2: C1-O2-C3-O4 0°; O2-C3-N5-C6 2°; C3-N5-C7-C8 2°; C8-C9-C10-C11 -178°; C10-C11-N13-C14 -179°; hydrogen bond N13-H···N21 1.77 Å | 0.11
3: C1-O2-C3-O4 1°; O2-C3-N5-C6 173°; C3-N5-C7-C8 -30°; C8-C9-C10-C11 -172°; C10-C11-N13-C14 177°; hydrogen bond N13-H···N21 1.78 Å | 0.79
4: C1-O2-C3-O4 0°; O2-C3-N5-C6 173°; C3-N5-C7-C8 -26°; C8-C9-C10-C11 164°; C10-C11-N13-C14 -161°; hydrogen bond N13-H···N21 1.81 Å | 0.87
5: C1-O2-C3-O4 0°; O2-C3-N5-C6 -179°; C3-N5-C7-C8 6°; C8-C9-C10-C11 164°; C10-C11-N13-C14 -168°; hydrogen bond N13-H···N21 1.84 Å | 1.59

COC(=O)N(C)c1cc(/C(=C(\F)NC(C)=O)C(F)(F)F)nnn1:

1: C1-O2-C3-O4 0°; O2-C3-N5-C6 0°; C3-N5-C7-C8 6°; C8-C9-C10-C11 46°; C10-C11-N13-C14 -149° | 0.00
2: C1-O2-C3-O4 1°; O2-C3-N5-C6 -3°; C3-N5-C7-C8 -15°; C8-C9-C10-C11 135°; C10-C11-N13-C14 153° | 0.13
3: C1-O2-C3-O4 -1°; O2-C3-N5-C6 3°; C3-N5-C7-C8 18°; C8-C9-C10-C11 46°; C10-C11-N13-C14 -141° | 0.69
4: C1-O2-C3-O4 0°; O2-C3-N5-C6 -2°; C3-N5-C7-C8 -18°; C8-C9-C10-C11 -128°; C10-C11-N13-C14 -135° | 1.14
5: C1-O2-C3-O4 0°; O2-C3-N5-C6 -2°; C3-N5-C7-C8 -7°; C8-C9-C10-C11 -129°; C10-C11-N13-C14 -138° | 1.26

COC(=O)N(C1CSCSC1)S(=O)(=O)c1nc(C(F)F)oc1OC:

1: C1-O2-C3-O4 -1°; O2-C3-N5-C6 -13°; C3-N5-C6-C7 70°; C3-N5-S12-O13 -53°; N5-S12-C15-N16 65°; N5 on C6 equatorial | 0.00
2: C1-O2-C3-O4 7°; O2-C3-N5-C6 -168°; C3-N5-C6-C7 -110°; C3-N5-S12-O13 44°; N5-S12-C15-N16 -69°; N5 on C6 equatorial | 0.94
3: C1-O2-C3-O4 -7°; O2-C3-N5-C6 167°; C3-N5-C6-C7 -124°; C3-N5-S12-O13 -174°; N5-S12-C15-N16 66°; N5 on C6 equatorial | 3.21
4: C1-O2-C3-O4 8°; O2-C3-N5-C6 -167°; C3-N5-C6-C7 -106°; C3-N5-S12-O13 41°; N5-S12-C15-N16 -66°; N5 on C6 equatorial | 3.39
5: C1-O2-C3-O4 0°; O2-C3-N5-C6 -1°; C3-N5-C6-C7 -115°; C3-N5-S12-O13 -171°; N5-S12-C15-N16 118°; N5 on C6 equatorial | 3.52

COC(=O)N(CC=O)c1nsnc1N:

1: C1-O2-C3-O4 -5°; O2-C3-N5-C6 -18°; C3-N5-C6-C7 -68°; N5-C6-C7-O8 9°; C3-N5-C9-N10 137°; hydrogen bond N14-H···O4 1.95 Å | 0.00
2: C1-O2-C3-O4 -4°; O2-C3-N5-C6 178°; C3-N5-C6-C7 85°; N5-C6-C7-O8 4°; C3-N5-C9-N10 116°; hydrogen bond N14-H···O8 2.12 Å | 0.75
3: C1-O2-C3-O4 0°; O2-C3-N5-C6 8°; C3-N5-C6-C7 72°; N5-C6-C7-O8 -171°; C3-N5-C9-N10 -135°; hydrogen bond N14-H···O4 1.97 Å | 0.80
4: C1-O2-C3-O4 -1°; O2-C3-N5-C6 9°; C3-N5-C6-C7 -69°; N5-C6-C7-O8 161°; C3-N5-C9-N10 -137°; hydrogen bond N14-H···O4 1.97 Å | 1.36
5: C1-O2-C3-O4 0°; O2-C3-N5-C6 13°; C3-N5-C6-C7 -139°; N5-C6-C7-O8 -166°; C3-N5-C9-N10 -138°; hydrogen bond N14-H···O4 1.96 Å | 2.06